Enthalpies of isomers, computed (isolated molecules, 298.15 K)

C6H10N2O3 (±0.5 kcal/mol):

isomer                               enthalpy above the lowest of these (kcal/mol)
N[C@@H]1C[C@@H]([N+](=O)[O-])CCC1=O  79.6
CC(=O)NCOCOCC#N                      39.5
CC(=O)N[C@@H]1N[C@@H]1CC(=O)O        22.3
NC[C@@H]1C(=O)N[C@H]1CC(=O)O         14.9
CC(=O)N[C@@H]1C[C@H](N)OC1=O         0.0

C16H16O (±0.3 kcal/mol):

isomer                      enthalpy above the lowest of these (kcal/mol)
C(=C/Cc1ccccc1)/COc1ccccc1  1.6
C(=C\Cc1ccccc1)/COc1ccccc1  0.0

C8H10O2 (±0.2 kcal/mol):

isomer                enthalpy above the lowest of these (kcal/mol)
C=CC/C=C\C(=C)C(=O)O  1.0
C=CC/C=C/C(=C)C(=O)O  0.0

C13H17NO2 (±0.3 kcal/mol):

isomer                               enthalpy above the lowest of these (kcal/mol)
CC(=O)N[C@@H]1C[C@H](Cc2ccccc2)CO1   0.1
CC(=O)N[C@@H]1C[C@@H](Cc2ccccc2)CO1  0.0

C9H13NS2 (±0.2 kcal/mol):

isomer               enthalpy above the lowest of these (kcal/mol)
CSCN(C)/C=C\c1cccs1  4.6
CSCN(C)/C=C/c1cccs1  0.0

C14H27NO3S2 (±0.3 kcal/mol):

isomer                                             enthalpy above the lowest of these (kcal/mol)
CCO[C@@H]1[C@H](C(N)=O)[C@@H](CC)CC[C@]1(OC)SCSC   5.2
CCO[C@@H]1[C@@H](C(N)=O)[C@H](CC)CC[C@]1(OC)SCSC   2.0
CCO[C@@H]1[C@H](C(N)=O)[C@@H](CC)CC[C@@]1(OC)SCSC  1.3
CCO[C@@H]1[C@@H](C(N)=O)[C@H](CC)CC[C@@]1(OC)SCSC  0.0

C7H16N2O2 (±0.2 kcal/mol):

isomer                    enthalpy above the lowest of these (kcal/mol)
N[C@@H]1COCC[C@]1(N)CCO   0.5
N[C@@H]1COCC[C@@]1(N)CCO  0.0

C4H10O2 (±0.3 kcal/mol):

isomer  enthalpy above the lowest of these (kcal/mol)
CCCOOC  61.8
COCCCO  8.9
OCCCCO  0.0